## Electron affinities of radicals (computed, isolated molecules, 298.15 K, machine-learned potential, ±0.6 kcal/mol)

radical,anion,electron affinity (kcal/mol)
[NH]c1cccc(S(=O)(=O)NCC(=O)O)c1,[NH-]c1cccc(S(=O)(=O)NCC(=O)O)c1,56.7
Nc1cccc(S(=O)(=O)[N]CC(=O)O)c1,Nc1cccc(S(=O)(=O)[N-]CC(=O)O)c1,89.7
Nc1cccc(S(=O)(=O)N[CH]C(=O)O)c1,Nc1cccc(S(=O)(=O)N[CH-]C(=O)O)c1,50.7
Nc1cccc(S(=O)(=O)NCC([O])=O)c1,Nc1cccc(S(=O)(=O)NCC(=O)[O-])c1,101.3